Bonds broken and formed, calculated (isolated molecules, 298.15 K, bond dissociation enthalpies in kJ/mol, machine-learned potential, ±2 kJ/mol):

[N-]=[N+]=Cc1ccccn1 (2-diazomethylpyridine) + CCl (chloromethane) -> Cc1cccnc1C=[N+]=[N-] + Cl (hydrogen chloride): ΔH -43.6 kJ/mol
  broken: C-H in [N-]=[N+]=Cc1ccccn1 (2-diazomethylpyridine) 473.1, C-Cl in CCl (chloromethane) 349.7
  formed: C-C in Cc1cccnc1C=[N+]=[N-] 435.3, H-Cl in Cl (hydrogen chloride) 431.1